# Electron affinities of radicals, computed (isolated molecules, 298.15 K, from a machine-learned potential, ±0.019 eV)

{"radical": "CS[C]1CNC1=O", "anion": "CS[C-]1CNC1=O", "electron_affinity_ev": 1.757}